Calculated electron affinities of radicals (gas phase, 298.15 K, ±1.9 kJ/mol)

radical: anion; electron affinity (kJ/mol)
- CC([S])CCC(F)(F)F: CC([S-])CCC(F)(F)F; 239
- CC([S])CCC(N)=O: CC([S-])CCC(N)=O; 256
- CC(S)C[CH]C(N)=O: CC(S)C[CH-]C(N)=O; 178
- CC(S)CCC([NH])=O: CC(S)CCC([NH-])=O; 299
- CC([S])CCC1CC1: CC([S-])CCC1CC1; 212
- CC([S])CCCO: CC([S-])CCCO; 246
- CC(S)CCC[O]: CC(S)CCC[O-]; 198
- CC([S])CCCc1ccccc1: CC([S-])CCCc1ccccc1; 221
- CC([S])CCCl: CC([S-])CCCl; 232
- CC([S])CCS: CC([S-])CCS; 234
- CC(S)CC[S]: CC(S)CC[S-]; 225
- CC([S])CCS(C)(=O)=O: CC([S-])CCS(C)(=O)=O; 264
- CC(S)C[CH]S(C)(=O)=O: CC(S)C[CH-]S(C)(=O)=O; 225
- [CH2]S(=O)(=O)CCC(C)S: [CH2-]S(=O)(=O)CCC(C)S; 231
- CCC(C)C[CH]C#N: CCC(C)C[CH-]C#N; 139
- CCC(C)C[CH]C(=O)O: CCC(C)C[CH-]C(=O)O; 168
- CCC(C)CCC([O])=O: CCC(C)CCC(=O)[O-]; 327